Bonds broken and formed (computed, isolated molecules, 298.15 K, bond dissociation enthalpies in kcal/mol, ±0.6 kcal/mol)

N=C=NCOc1ccccc1 + chloromethane (CCl) -> methane (C) + N=C=NCOc1ccc(Cl)cc1: ΔH -4.8 kcal/mol
  broken: H-C in N=C=NCOc1ccccc1 113.7, C-Cl in chloromethane (CCl) 83.6
  formed: H-C in methane (C) 104.7, C-Cl in N=C=NCOc1ccc(Cl)cc1 97.4

N=C=NCc1ccc(F)cc1 + water (O) -> Oc1ccc(F)cc1 + CN=C=N: ΔH 10.4 kcal/mol
  broken: C-C in N=C=NCc1ccc(F)cc1 96.2, O-H in water (O) 118.6
  formed: C-O in Oc1ccc(F)cc1 111.1, C-H in CN=C=N 93.3